**Enthalpies of isomers of C8H11BrN3O5PS, computed (isolated molecules, 298.15 K, machine-learned potential, ±0.013 eV)**

| isomer | relative enthalpy (eV) |
| --- | --- |
| C[P@@](C/C=N/O)NC(=O)c1ocnc1S(=O)(=O)CBr | 0.018 |
| C[P@@](C/C=N\O)NC(=O)c1ocnc1S(=O)(=O)CBr | 0.000 |